Computed enthalpies of homolysis (isolated molecules, 298.15 K, some bonds left out, ±0.6 kcal/mol)

COCNC(=O)c1cccc(OC(C)=O)c1:

| bond | radicals formed | enthalpy of homolysis (kcal/mol) |
| --- | --- | --- |
| C-O | methyl radical ([CH3]) + CC(=O)Oc1cccc(C(=O)NC[O])c1 | 84.2 |
| C-O | methoxy radical (C[O]) + [CH2]NC(=O)c1cccc(OC(C)=O)c1 | 81.7 |
| C-N | [CH2]OC + CC(=O)Oc1cccc(C([NH])=O)c1 | 94.8 |
| C-N | COC[NH] + CC(=O)Oc1cccc([C]=O)c1 | 97.0 |
| C-C | COCN[C]=O + CC(=O)Oc1c[c]ccc1 | 101.1 |
| C-O | COCNC(=O)c1c[c]ccc1 + CC([O])=O | 100.1 |
| C-O | COCNC(=O)c1cccc([O])c1 + acetyl radical (C[C]=O) | 76.7 |
| C-C | COCNC(=O)c1cccc(O[C]=O)c1 + methyl radical ([CH3]) | 95.4 |
| C-H | [CH2]OCNC(=O)c1cccc(OC(C)=O)c1 + hydrogen atom ([H]) | 97.0 |
| C-H | CO[CH]NC(=O)c1cccc(OC(C)=O)c1 + hydrogen atom ([H]) | 94.2 |
| N-H | COC[N]C(=O)c1cccc(OC(C)=O)c1 + hydrogen atom ([H]) | 107.4 |
| C-H | COCNC(=O)c1[c]ccc(OC(C)=O)c1 + hydrogen atom ([H]) | 111.4 |
| C-H | COCNC(=O)c1c[c]cc(OC(C)=O)c1 + hydrogen atom ([H]) | 113.2 |
| C-H | COCNC(=O)c1cc[c]c(OC(C)=O)c1 + hydrogen atom ([H]) | 113.9 |
| C-H | [CH2]C(=O)Oc1cccc(C(=O)NCOC)c1 + hydrogen atom ([H]) | 98.8 |
| C-H | COCNC(=O)c1[c]c(OC(C)=O)ccc1 + hydrogen atom ([H]) | 110.3 |

COCNC(=O)c1cccc(S)c1:

| bond | radicals formed | enthalpy of homolysis (kcal/mol) |
| --- | --- | --- |
| C-O | methyl radical ([CH3]) + [O]CNC(=O)c1cccc(S)c1 | 84.7 |
| C-O | methoxy radical (C[O]) + [CH2]NC(=O)c1cccc(S)c1 | 82.2 |
| C-N | [CH2]OC + [NH]C(=O)c1cccc(S)c1 | 94.8 |
| C-N | COC[NH] + O=[C]c1cccc(S)c1 | 96.9 |
| C-C | COCN[C]=O + Sc1c[c]ccc1 | 100.9 |
| C-S | COCNC(=O)c1c[c]ccc1 + sulfanyl radical ([SH]) | 87.9 |
| C-H | [CH2]OCNC(=O)c1cccc(S)c1 + hydrogen atom ([H]) | 96.9 |
| C-H | CO[CH]NC(=O)c1cccc(S)c1 + hydrogen atom ([H]) | 94.1 |
| N-H | COC[N]C(=O)c1cccc(S)c1 + hydrogen atom ([H]) | 107.4 |
| C-H | COCNC(=O)c1[c]ccc(S)c1 + hydrogen atom ([H]) | 111.4 |
| C-H | COCNC(=O)c1c[c]cc(S)c1 + hydrogen atom ([H]) | 113.0 |
| C-H | COCNC(=O)c1cc[c]c(S)c1 + hydrogen atom ([H]) | 113.4 |
| S-H | COCNC(=O)c1cccc([S])c1 + hydrogen atom ([H]) | 80.8 |
| C-H | COCNC(=O)c1[c]c(S)ccc1 + hydrogen atom ([H]) | 111.7 |

COCNC(=O)c1cccc(SC)c1:

| bond | radicals formed | enthalpy of homolysis (kcal/mol) |
| --- | --- | --- |
| C-O | methyl radical ([CH3]) + CSc1cccc(C(=O)NC[O])c1 | 84.5 |
| C-O | methoxy radical (C[O]) + [CH2]NC(=O)c1cccc(SC)c1 | 82.2 |
| C-N | [CH2]OC + CSc1cccc(C([NH])=O)c1 | 94.8 |
| C-N | COC[NH] + CSc1cccc([C]=O)c1 | 96.9 |
| C-C | COCN[C]=O + CSc1c[c]ccc1 | 101.2 |
| C-S | COCNC(=O)c1c[c]ccc1 + C[S] | 87.0 |
| C-S | COCNC(=O)c1cccc([S])c1 + methyl radical ([CH3]) | 68.2 |
| C-H | [CH2]OCNC(=O)c1cccc(SC)c1 + hydrogen atom ([H]) | 96.8 |
| C-H | CO[CH]NC(=O)c1cccc(SC)c1 + hydrogen atom ([H]) | 94.9 |
| N-H | COC[N]C(=O)c1cccc(SC)c1 + hydrogen atom ([H]) | 107.4 |
| C-H | COCNC(=O)c1[c]ccc(SC)c1 + hydrogen atom ([H]) | 111.4 |
| C-H | COCNC(=O)c1c[c]cc(SC)c1 + hydrogen atom ([H]) | 112.9 |
| C-H | COCNC(=O)c1cc[c]c(SC)c1 + hydrogen atom ([H]) | 113.0 |
| C-H | [CH2]Sc1cccc(C(=O)NCOC)c1 + hydrogen atom ([H]) | 94.7 |
| C-H | COCNC(=O)c1[c]c(SC)ccc1 + hydrogen atom ([H]) | 110.8 |

COc1cccc(C(=O)NCC#N)c1:

| bond | radicals formed | enthalpy of homolysis (kcal/mol) |
| --- | --- | --- |
| C-O | methyl radical ([CH3]) + N#CCNC(=O)c1cccc([O])c1 | 66.9 |
| C-O | methoxy radical (C[O]) + N#CCNC(=O)c1c[c]ccc1 | 103.0 |
| C-C | COc1c[c]ccc1 + N#CCN[C]=O | 103.1 |
| C-N | COc1cccc([C]=O)c1 + N#CC[NH] | 96.2 |
| C-N | COc1cccc(C([NH])=O)c1 + [CH2]C#N | 83.8 |
| C-C | [CH2]NC(=O)c1cccc(OC)c1 + [C]#N | 109.6 |
| C-H | [CH2]Oc1cccc(C(=O)NCC#N)c1 + hydrogen atom ([H]) | 98.4 |
| C-H | COc1[c]ccc(C(=O)NCC#N)c1 + hydrogen atom ([H]) | 113.6 |
| C-H | COc1c[c]cc(C(=O)NCC#N)c1 + hydrogen atom ([H]) | 113.0 |
| C-H | COc1cc[c]c(C(=O)NCC#N)c1 + hydrogen atom ([H]) | 111.9 |
| N-H | COc1cccc(C(=O)[N]CC#N)c1 + hydrogen atom ([H]) | 106.9 |
| C-H | COc1cccc(C(=O)N[CH]C#N)c1 + hydrogen atom ([H]) | 84.8 |
| C-H | COc1[c]c(C(=O)NCC#N)ccc1 + hydrogen atom ([H]) | 111.9 |

COc1cccc(C(=O)NCC(C)(C)C)c1:

| bond | radicals formed | enthalpy of homolysis (kcal/mol) |
| --- | --- | --- |
| C-O | methyl radical ([CH3]) + CC(C)(C)CNC(=O)c1cccc([O])c1 | 65.9 |
| C-O | methoxy radical (C[O]) + CC(C)(C)CNC(=O)c1c[c]ccc1 | 102.6 |
| C-C | COc1c[c]ccc1 + CC(C)(C)CN[C]=O | 101.6 |
| C-N | COc1cccc([C]=O)c1 + CC(C)(C)C[NH] | 96.5 |
| C-N | COc1cccc(C([NH])=O)c1 + [CH2]C(C)(C)C | 96.1 |
| C-C | [CH2]NC(=O)c1cccc(OC)c1 + tert-butyl radical (C[C](C)C) | 81.1 |
| C-C | COc1cccc(C(=O)NC[C](C)C)c1 + methyl radical ([CH3]) | 88.4 |
| C-H | [CH2]Oc1cccc(C(=O)NCC(C)(C)C)c1 + hydrogen atom ([H]) | 98.1 |
| C-H | COc1[c]ccc(C(=O)NCC(C)(C)C)c1 + hydrogen atom ([H]) | 113.4 |
| C-H | COc1c[c]cc(C(=O)NCC(C)(C)C)c1 + hydrogen atom ([H]) | 112.7 |
| C-H | COc1cc[c]c(C(=O)NCC(C)(C)C)c1 + hydrogen atom ([H]) | 111.5 |
| N-H | COc1cccc(C(=O)[N]CC(C)(C)C)c1 + hydrogen atom ([H]) | 105.7 |
| C-H | COc1cccc(C(=O)N[CH]C(C)(C)C)c1 + hydrogen atom ([H]) | 94.0 |
| C-H | [CH2]C(C)(C)CNC(=O)c1cccc(OC)c1 + hydrogen atom ([H]) | 102.0 |
| C-H | COc1[c]c(C(=O)NCC(C)(C)C)ccc1 + hydrogen atom ([H]) | 111.6 |

COc1cccc(C(=O)NCC(C)=O)c1:

| bond | radicals formed | enthalpy of homolysis (kcal/mol) |
| --- | --- | --- |
| C-O | methyl radical ([CH3]) + CC(=O)CNC(=O)c1cccc([O])c1 | 66.2 |
| C-O | methoxy radical (C[O]) + CC(=O)CNC(=O)c1c[c]ccc1 | 102.5 |
| C-C | COc1c[c]ccc1 + CC(=O)CN[C]=O | 102.5 |
| C-N | COc1cccc([C]=O)c1 + CC(=O)C[NH] | 97.7 |
| C-N | COc1cccc(C([NH])=O)c1 + [CH2]C(C)=O | 90.5 |
| C-C | [CH2]NC(=O)c1cccc(OC)c1 + acetyl radical (C[C]=O) | 78.2 |
| C-C | COc1cccc(C(=O)NC[C]=O)c1 + methyl radical ([CH3]) | 87.3 |
| C-H | [CH2]Oc1cccc(C(=O)NCC(C)=O)c1 + hydrogen atom ([H]) | 98.2 |
| C-H | COc1[c]ccc(C(=O)NCC(C)=O)c1 + hydrogen atom ([H]) | 113.6 |
| C-H | COc1c[c]cc(C(=O)NCC(C)=O)c1 + hydrogen atom ([H]) | 112.8 |
| C-H | COc1cc[c]c(C(=O)NCC(C)=O)c1 + hydrogen atom ([H]) | 112.2 |
| N-H | COc1cccc(C(=O)[N]CC(C)=O)c1 + hydrogen atom ([H]) | 108.3 |
| C-H | [CH2]C(=O)CNC(=O)c1cccc(OC)c1 + hydrogen atom ([H]) | 96.3 |
| C-H | COc1[c]c(C(=O)NCC(C)=O)ccc1 + hydrogen atom ([H]) | 111.8 |

COc1cccc(C(=O)NCC(F)(F)F)c1:

| bond | radicals formed | enthalpy of homolysis (kcal/mol) |
| --- | --- | --- |
| C-O | methyl radical ([CH3]) + [O]c1cccc(C(=O)NCC(F)(F)F)c1 | 66.7 |
| C-O | methoxy radical (C[O]) + O=C(NCC(F)(F)F)c1c[c]ccc1 | 102.8 |
| C-C | COc1c[c]ccc1 + O=[C]NCC(F)(F)F | 102.9 |
| C-N | COc1cccc([C]=O)c1 + [NH]CC(F)(F)F | 97.0 |
| C-N | COc1cccc(C([NH])=O)c1 + [CH2]C(F)(F)F | 95.6 |
| C-C | [CH2]NC(=O)c1cccc(OC)c1 + F[C](F)F | 92.3 |
| C-F | COc1cccc(C(=O)NC[C](F)F)c1 + fluorine atom ([F]) | 127.8 |
| C-H | [CH2]Oc1cccc(C(=O)NCC(F)(F)F)c1 + hydrogen atom ([H]) | 98.2 |
| C-H | COc1[c]ccc(C(=O)NCC(F)(F)F)c1 + hydrogen atom ([H]) | 113.6 |
| C-H | COc1c[c]cc(C(=O)NCC(F)(F)F)c1 + hydrogen atom ([H]) | 113.0 |
| C-H | COc1cc[c]c(C(=O)NCC(F)(F)F)c1 + hydrogen atom ([H]) | 111.8 |
| N-H | COc1cccc(C(=O)[N]CC(F)(F)F)c1 + hydrogen atom ([H]) | 107.3 |
| C-H | COc1cccc(C(=O)N[CH]C(F)(F)F)c1 + hydrogen atom ([H]) | 94.1 |
| C-H | COc1[c]c(C(=O)NCC(F)(F)F)ccc1 + hydrogen atom ([H]) | 111.8 |

COc1cccc(C(=O)NCCN)c1:

| bond | radicals formed | enthalpy of homolysis (kcal/mol) |
| --- | --- | --- |
| C-O | methyl radical ([CH3]) + NCCNC(=O)c1cccc([O])c1 | 65.5 |
| C-O | methoxy radical (C[O]) + NCCNC(=O)c1c[c]ccc1 | 102.3 |
| C-C | COc1c[c]ccc1 + NCCN[C]=O | 101.4 |
| C-N | COc1cccc([C]=O)c1 + [NH]CCN | 97.0 |
| C-N | COc1cccc(C([NH])=O)c1 + [CH2]CN | 96.7 |
| C-C | [CH2]NC(=O)c1cccc(OC)c1 + [CH2]N | 77.4 |
| C-N | [CH2]CNC(=O)c1cccc(OC)c1 + amino radical ([NH2]) | 88.0 |
| C-H | [CH2]Oc1cccc(C(=O)NCCN)c1 + hydrogen atom ([H]) | 97.9 |
| C-H | COc1[c]ccc(C(=O)NCCN)c1 + hydrogen atom ([H]) | 113.3 |
| C-H | COc1c[c]cc(C(=O)NCCN)c1 + hydrogen atom ([H]) | 112.5 |
| C-H | COc1cc[c]c(C(=O)NCCN)c1 + hydrogen atom ([H]) | 111.9 |
| N-H | COc1cccc(C(=O)[N]CCN)c1 + hydrogen atom ([H]) | 107.3 |
| C-H | COc1cccc(C(=O)N[CH]CN)c1 + hydrogen atom ([H]) | 91.5 |
| C-H | COc1cccc(C(=O)NC[CH]N)c1 + hydrogen atom ([H]) | 91.4 |
| N-H | COc1cccc(C(=O)NCC[NH])c1 + hydrogen atom ([H]) | 100.6 |
| C-H | COc1[c]c(C(=O)NCCN)ccc1 + hydrogen atom ([H]) | 113.2 |